# Computed bond lengths and angles (isolated molecules, atoms numbered as in the SMILES, hydrogens last)

## CC(C)(C)ON(C(F)F)[C@H]1CSCC[C@@H]1NO

bond: length (Å)
- C1-C2: 1.517
- C2-C3: 1.518
- C2-C4: 1.520
- C2-O5: 1.456
- O5-N6: 1.430
- N6-C7: 1.437
- C7-F8: 1.355
- C7-F9: 1.347
- N6-C10: 1.484
- C10-C11: 1.526
- C11-S12: 1.804
- S12-C13: 1.805
- C13-C14: 1.521
- C14-C15: 1.530
- C15-N16: 1.463
- N16-O17: 1.436
- C15-C10: 1.536
- C1-H18: 1.087
- C1-H19: 1.090
- C1-H20: 1.088
- C3-H21: 1.089
- C3-H22: 1.089
- C3-H23: 1.090
- C4-H24: 1.089
- C4-H25: 1.090
- C4-H26: 1.090
- C7-H27: 1.087
- C10-H28: 1.087
- C11-H29: 1.089
- C11-H30: 1.089
- C13-H31: 1.092
- C13-H32: 1.089
- C14-H33: 1.090
- C14-H34: 1.095
- C15-H35: 1.095
- N16-H36: 1.014
- O17-H37: 0.966

angle: value (degrees)
- C1-C2-C3: 111.1
- C1-C2-C4: 111.0
- C1-C2-O5: 111.0
- C3-C2-C4: 111.0
- C3-C2-O5: 102.1
- C4-C2-O5: 110.4
- C2-O5-N6: 112.3
- O5-N6-C7: 103.7
- O5-N6-C10: 109.2
- C7-N6-C10: 115.9
- N6-C7-F8: 107.8
- N6-C7-F9: 109.1
- F8-C7-F9: 107.2
- N6-C10-C11: 109.2

## CC(C)(C)O/N=C(/[C@H]1C[C@H](O)[C@H]2SCS[C@@H](N)C[C@H]2S1)S(N)(=O)=O

bond: length (Å)
- C1-C2: 1.516
- C2-C3: 1.517
- C2-C4: 1.517
- C2-O5: 1.458
- O5-N6: 1.377
- N6=C7: 1.278
- C7-C8: 1.498
- C8-C9: 1.521
- C9-C10: 1.518
- C10-O11: 1.425
- C10-C12: 1.536
- C12-S13: 1.809
- S13-C14: 1.838
- C14-S15: 1.790
- S15-C16: 1.855
- C16-N17: 1.446
- C16-C18: 1.526
- C18-C19: 1.526
- C19-S20: 1.816
- C7-S21: 1.799
- S21-N22: 1.628
- S21=O23: 1.423
- S21=O24: 1.421
- S20-C8: 1.823
- C19-C12: 1.529
- C1-H25: 1.089
- C1-H26: 1.089
- C1-H27: 1.089
- C3-H28: 1.088
- C3-H29: 1.089
- C3-H30: 1.089
- C4-H31: 1.087
- C4-H32: 1.090
- C4-H33: 1.090
- C8-H34: 1.089
- C9-H35: 1.091
- C9-H36: 1.090
- C10-H37: 1.093
- O11-H38: 0.959
- C12-H39: 1.093
- C14-H40: 1.088
- C14-H41: 1.088
- C16-H42: 1.091
- N17-H43: 1.013
- N17-H44: 1.011
- C18-H45: 1.091
- C18-H46: 1.094
- C19-H47: 1.093
- N22-H48: 1.011
- N22-H49: 1.012

angle: value (degrees)
- C1-C2-C3: 111.3
- C1-C2-C4: 111.7
- C1-C2-O5: 102.6
- C3-C2-C4: 112.0
- C3-C2-O5: 109.0
- C4-C2-O5: 109.7
- C2-O5-N6: 110.7
- O5-N6-C7: 113.6
- N6-C7-C8: 118.7
- N6-C7-S21: 123.4
- C8-C7-S21: 117.8
- C7-C8-C9: 113.5
- C7-C8-S20: 106.2
- C9-C8-S20: 110.3

## CC(C)(C)O/N=C\[C@H](S)C(=O)c1ccoc1

bond: length (Å)
- C1-C2: 1.518
- C2-C3: 1.519
- C2-C4: 1.516
- C2-O5: 1.454
- O5-N6: 1.393
- N6=C7: 1.277
- C7-C8: 1.503
- C8-S9: 1.812
- C8-C10: 1.533
- C10=O11: 1.213
- C10-C12: 1.464
- C12:C13: 1.437
- C13:C14: 1.349
- C14:O15: 1.368
- O15:C16: 1.347
- C16:C12: 1.364
- C1-H17: 1.087
- C1-H18: 1.089
- C1-H19: 1.090
- C3-H20: 1.087
- C3-H21: 1.090
- C3-H22: 1.090
- C4-H23: 1.089
- C4-H24: 1.089
- C4-H25: 1.090
- C7-H26: 1.083
- C8-H27: 1.086
- S9-H28: 1.341
- C13-H29: 1.075
- C14-H30: 1.074
- C16-H31: 1.077

angle: value (degrees)
- C1-C2-C3: 111.8
- C1-C2-C4: 111.2
- C1-C2-O5: 109.6
- C3-C2-C4: 111.3
- C3-C2-O5: 109.7
- C4-C2-O5: 102.9
- C2-O5-N6: 110.3
- O5-N6-C7: 112.4
- N6-C7-C8: 127.4
- C7-C8-S9: 110.1
- C7-C8-C10: 108.4
- S9-C8-C10: 112.0
- C8-C10-O11: 122.0
- C8-C10-C12: 116.4

## CC(C)(C)O/N=C\[C@H]1CCCNC1

bond: length (Å)
- C1-C2: 1.519
- C2-C3: 1.519
- C2-C4: 1.517
- C2-O5: 1.446
- O5-N6: 1.398
- N6=C7: 1.278
- C7-C8: 1.500
- C8-C9: 1.537
- C9-C10: 1.525
- C10-C11: 1.520
- C11-N12: 1.459
- N12-C13: 1.457
- C13-C8: 1.526
- C1-H14: 1.090
- C1-H15: 1.087
- C1-H16: 1.090
- C3-H17: 1.090
- C3-H18: 1.087
- C3-H19: 1.090
- C4-H20: 1.089
- C4-H21: 1.089
- C4-H22: 1.089
- C7-H23: 1.083
- C8-H24: 1.091
- C9-H25: 1.094
- C9-H26: 1.089
- C10-H27: 1.091
- C10-H28: 1.092
- C11-H29: 1.102
- C11-H30: 1.090
- N12-H31: 1.010
- C13-H32: 1.091
- C13-H33: 1.101

angle: value (degrees)
- C1-C2-C3: 111.5
- C1-C2-C4: 111.1
- C1-C2-O5: 110.0
- C3-C2-C4: 111.1
- C3-C2-O5: 109.8
- C4-C2-O5: 103.0
- C2-O5-N6: 110.4
- O5-N6-C7: 111.1
- N6-C7-C8: 126.4
- C7-C8-C9: 111.5
- C7-C8-C13: 110.2
- C9-C8-C13: 109.3
- C8-C9-C10: 111.2
- C9-C10-C11: 110.4

## CC(C)(C)O/N=C/c1ccccn1

bond: length (Å)
- C1-C2: 1.516
- C2-C3: 1.519
- C2-C4: 1.519
- C2-O5: 1.449
- O5-N6: 1.382
- N6=C7: 1.278
- C7-C8: 1.466
- C8:C9: 1.398
- C9:C10: 1.383
- C10:C11: 1.391
- C11:C12: 1.388
- C12:N13: 1.335
- N13:C8: 1.339
- C1-H14: 1.089
- C1-H15: 1.089
- C1-H16: 1.089
- C3-H17: 1.088
- C3-H18: 1.089
- C3-H19: 1.090
- C4-H20: 1.088
- C4-H21: 1.090
- C4-H22: 1.089
- C7-H23: 1.086
- C9-H24: 1.080
- C10-H25: 1.081
- C11-H26: 1.080
- C12-H27: 1.082

angle: value (degrees)
- C1-C2-C3: 111.2
- C1-C2-C4: 111.2
- C1-C2-O5: 102.9
- C3-C2-C4: 111.7
- C3-C2-O5: 109.8
- C4-C2-O5: 109.8
- C2-O5-N6: 110.9
- O5-N6-C7: 110.9
- N6-C7-C8: 120.2
- C7-C8-C9: 122.2
- C7-C8-N13: 114.7
- C9-C8-N13: 123.0
- C8-C9-C10: 118.6
- C9-C10-C11: 118.9

## CC(C)(C)O/N=C\c1ccccn1

bond: length (Å)
- C1-C2: 1.518
- C2-C3: 1.518
- C2-C4: 1.517
- C2-O5: 1.452
- O5-N6: 1.383
- N6=C7: 1.283
- C7-C8: 1.471
- C8:C9: 1.398
- C9:C10: 1.389
- C10:C11: 1.386
- C11:C12: 1.391
- C12:N13: 1.329
- N13:C8: 1.347
- C1-H14: 1.090
- C1-H15: 1.087
- C1-H16: 1.089
- C3-H17: 1.090
- C3-H18: 1.087
- C3-H19: 1.090
- C4-H20: 1.089
- C4-H21: 1.089
- C4-H22: 1.089
- C7-H23: 1.082
- C9-H24: 1.075
- C10-H25: 1.081
- C11-H26: 1.080
- C12-H27: 1.082

angle: value (degrees)
- C1-C2-C3: 111.8
- C1-C2-C4: 111.2
- C1-C2-O5: 109.8
- C3-C2-C4: 111.2
- C3-C2-O5: 109.7
- C4-C2-O5: 102.8
- C2-O5-N6: 110.5
- O5-N6-C7: 113.8
- N6-C7-C8: 132.4
- C7-C8-C9: 125.8
- C7-C8-N13: 111.9
- C9-C8-N13: 122.3
- C8-C9-C10: 118.6
- C9-C10-C11: 119.3